## Computed binding of pairs of molecules (gas phase, best geometry found, against the relaxed molecules far apart, from a machine-learned potential, ±0.004 eV)

| pair | energy gained on contact (eV) | closest contact |
| --- | --- | --- |
| SC1=NCCO1 with CC(=O)O | 0.433 | N···H 1.77 Å |
| CC[Si](C)(C)C with C1CO1 | 0.124 | H···H 2.47 Å |
| CC#CCO with CN | 0.400 | H···N 1.89 Å |
| N#C/C=C/C#N with CS | 0.183 | N···H 2.64 Å |
| NC=O with C1CCCC1 | 0.124 | H···H 2.15 Å |
| NC(N)=[NH2+] with O=S=O | 0.532 | H···O 2.03 Å |
| F/C=C/S with CO | 0.234 | H···O 2.21 Å |
| BCC(=O)O with C#C | 0.338 | B···C 2.11 Å |
| CN(C)C with CS(C)(=O)=O | 0.290 | H···H 2.48 Å |
| C[P@@H]S with CC(C)=O | 0.208 | H···O 2.48 Å |
| CC with NO | 0.083 | H···H 2.13 Å |
| CP(C)[SiH2]CBr with CN | 0.240 | H···N 2.41 Å |